Effects of one substituent (computed, gas phase, 298.15 K, from a machine-learned potential, ±2 kJ/mol)

Bond dissociation enthalpy:

substituent	molecule	product	bond dissociation enthalpy (kJ/mol)
methylthio	CSc1ccnc(O)c1	CSc1c[c]nc(O)c1 + [H]	455.0
acetamido	CC(=O)Nc1ccnc(O)c1	CC(=O)Nc1c[c]nc(O)c1 + [H]	455.0
phenoxy	Oc1cc(Oc2ccccc2)ccn1	Oc1cc(Oc2ccccc2)c[c]n1 + [H]	455.2
4-(trifluoromethyl)phenyl	Oc1cc(-c2ccc(C(F)(F)F)cc2)ccn1	Oc1cc(-c2ccc(C(F)(F)F)cc2)c[c]n1 + [H]	455.2
fluoromethyl	Oc1cc(CF)ccn1	Oc1cc(CF)c[c]n1 + [H]	455.3
4-cyanophenyl	N#Cc1ccc(-c2ccnc(O)c2)cc1	N#Cc1ccc(-c2c[c]nc(O)c2)cc1 + [H]	455.4
ethynyl	C#Cc1ccnc(O)c1	C#Cc1c[c]nc(O)c1 + [H]	455.6
nitro	O=[N+]([O-])c1ccnc(O)c1	O=[N+]([O-])c1c[c]nc(O)c1 + [H]	458.5

substituent	molecule	product	bond dissociation enthalpy (kJ/mol)
aminomethyl	C#CCSCCN	C#C[CH]SCCN + [H]	345.1
propargyl	C#CCCSCC#C	C#C[CH]SCCC#C + [H]	345.8
amino	C#CCSCN	C#C[CH]SCN + [H]	349.6
isopropyl	C#CCSCC(C)C	C#C[CH]SCC(C)C + [H]	350.0
carboxy	C#CCSCC(=O)O	C#C[CH]SCC(=O)O + [H]	352.4
fluoro	C#CCSCF	C#C[CH]SCF + [H]	355.2
ethynyl	C#CCSCC#C	C#C[CH]SCC#C + [H]	356.3
phenyl	C#CCSCc1ccccc1	C#C[CH]SCc1ccccc1 + [H]	356.5

Deprotonation enthalpy:

substituent	molecule	product	deprotonation enthalpy (kJ/mol)
carboxy	CC(O)C(=O)OCC(=O)O	C[C-](O)C(=O)OCC(=O)O	1446.4
carbamoyl	CC(O)C(=O)OCC(N)=O	C[C-](O)C(=O)OCC(N)=O	1483.8
hydroxymethyl	CC(O)C(=O)OCCO	C[C-](O)C(=O)OCCO	1499.4
ethynyl	C#CCOC(=O)C(C)O	C#CCOC(=O)[C-](C)O	1532.2
aminomethyl	CC(O)C(=O)OCCN	C[C-](O)C(=O)OCCN	1534.8
isopropyl	CC(C)COC(=O)C(C)O	C[C-](O)C(=O)OCC(C)C	1546.6
ethyl	CCCOC(=O)C(C)O	CCCOC(=O)[C-](C)O	1552.5
H	COC(=O)C(C)O	COC(=O)[C-](C)O	1556.3